Computed enthalpies of homolysis (isolated molecules, 298.15 K, some bonds left out, from a machine-learned potential, ±0.4 kcal/mol):

COC(=O)CN

{"bond": "C-H", "radicals_formed": "COC(=O)[CH]N + [H] (hydrogen atom)", "enthalpy_of_homolysis_kcal_per_mol": 80.9}
{"bond": "C-N", "radicals_formed": "[CH2]C(=O)OC + [NH2] (amino radical)", "enthalpy_of_homolysis_kcal_per_mol": 82.4}
{"bond": "C-C", "radicals_formed": "CO[C]=O + [CH2]N", "enthalpy_of_homolysis_kcal_per_mol": 86.8}
{"bond": "C-H", "radicals_formed": "[CH2]OC(=O)CN + [H] (hydrogen atom)", "enthalpy_of_homolysis_kcal_per_mol": 99.5}
{"bond": "C-O", "radicals_formed": "C[O] (methoxy radical) + NC[C]=O", "enthalpy_of_homolysis_kcal_per_mol": 99.7}
{"bond": "N-H", "radicals_formed": "COC(=O)C[NH] + [H] (hydrogen atom)", "enthalpy_of_homolysis_kcal_per_mol": 100.6}

CC#CCP

{"bond": "C-P", "radicals_formed": "[CH2]C#CC + [PH2]", "enthalpy_of_homolysis_kcal_per_mol": 59.3}
{"bond": "P-H", "radicals_formed": "CC#CC[PH] + [H] (hydrogen atom)", "enthalpy_of_homolysis_kcal_per_mol": 81.8}
{"bond": "C-H", "radicals_formed": "CC#C[CH]P + [H] (hydrogen atom)", "enthalpy_of_homolysis_kcal_per_mol": 86.6}
{"bond": "C-H", "radicals_formed": "[CH2]C#CCP + [H] (hydrogen atom)", "enthalpy_of_homolysis_kcal_per_mol": 90.3}
{"bond": "C-C", "radicals_formed": "[C]#CC + [CH2]P", "enthalpy_of_homolysis_kcal_per_mol": 120.0}
{"bond": "C-C", "radicals_formed": "[CH3] (methyl radical) + [C]#CCP", "enthalpy_of_homolysis_kcal_per_mol": 124.2}

O=[N+]([O-])CC(O)CBr

{"bond": "C-N", "radicals_formed": "O=[N+][O-] + [CH2]C(O)CBr", "enthalpy_of_homolysis_kcal_per_mol": 61.0}
{"bond": "C-Br", "radicals_formed": "[CH2]C(O)C[N+](=O)[O-] + [Br] (bromine atom)", "enthalpy_of_homolysis_kcal_per_mol": 70.8}
{"bond": "C-C", "radicals_formed": "[CH2][N+](=O)[O-] + O[CH]CBr", "enthalpy_of_homolysis_kcal_per_mol": 83.1}
{"bond": "C-C", "radicals_formed": "O=[N+]([O-])C[CH]O + [CH2]Br", "enthalpy_of_homolysis_kcal_per_mol": 84.9}
{"bond": "C-H", "radicals_formed": "O=[N+]([O-])C[C](O)CBr + [H] (hydrogen atom)", "enthalpy_of_homolysis_kcal_per_mol": 92.3}
{"bond": "C-O", "radicals_formed": "O=[N+]([O-])C[CH]CBr + [OH] (hydroxyl radical)", "enthalpy_of_homolysis_kcal_per_mol": 94.1}
{"bond": "C-H", "radicals_formed": "O=[N+]([O-])[CH]C(O)CBr + [H] (hydrogen atom)", "enthalpy_of_homolysis_kcal_per_mol": 98.8}
{"bond": "C-H", "radicals_formed": "O=[N+]([O-])CC(O)[CH]Br + [H] (hydrogen atom)", "enthalpy_of_homolysis_kcal_per_mol": 99.9}
{"bond": "O-H", "radicals_formed": "[O]C(CBr)C[N+](=O)[O-] + [H] (hydrogen atom)", "enthalpy_of_homolysis_kcal_per_mol": 109.9}